Geometry and vibrations of C[S@@](=O)C[C@@H](O)[C@H](O)C=O, C5H10O4S (computed, isolated molecules, Å, at the energy minimum)

Harmonic vibrations (cm^-1): 50, 67, 105, 110, 157, 211, 224, 260, 289, 320, 344, 379, 436, 475, 518, 561, 629, 708, 736, 760, 840, 872, 930, 952, 982, 1042, 1057, 1086, 1138, 1162, 1204, 1237, 1272, 1306, 1333, 1339, 1384, 1398, 1430, 1453, 1454, 1474, 1477, 1761, 3000, 3013, 3036, 3042, 3045, 3119, 3152, 3162, 3643, 3713
Zero-point energy: 412 kJ/mol
Entropy at 298.15 K (vibrations below 60 cm^-1 counted as 60): 441.1 J/(mol K)
Rotational constants (GHz): 2.063, 0.627, 0.580

20
C[S@@](=O)C[C@@H](O)[C@H](O)C=O C5H10O4S
C -0.5936 -3.0295 -0.5547
S -0.4183 -1.5259 -1.5107
O -1.8003 -1.0453 -1.8118
C 0.1803 -0.4803 -0.1709
C 0.0430 0.9773 -0.5983
O -1.3005 1.3976 -0.6045
C 0.7821 1.9099 0.3639
O 2.1535 1.6363 0.3486
C 0.2330 1.7869 1.7650
O 0.9567 1.4949 2.6906
H -1.2991 -2.8477 0.2533
H 0.3821 -3.3230 -0.1710
H -0.9763 -3.7930 -1.2266
H -0.4226 -0.6760 0.7182
H 1.2263 -0.7324 0.0085
H 0.5075 1.1036 -1.5837
H -1.7982 0.7374 -1.1128
H 0.5769 2.9327 0.0259
H 2.4072 1.5040 1.2725
H -0.8396 1.9724 1.8986